Bond lengths and angles of C#CN(C(=O)Nc1conn1)[C@@H]1CNC[C@@H](F)[C@]1(F)OC, computed (isolated molecules, atoms numbered as in the SMILES, hydrogens last)

{"bond": "C1#C2", "length_angstrom": 1.205}
{"bond": "C2-N3", "length_angstrom": 1.349}
{"bond": "N3-C4", "length_angstrom": 1.398}
{"bond": "C4=O5", "length_angstrom": 1.216}
{"bond": "C4-N6", "length_angstrom": 1.361}
{"bond": "N6-C7", "length_angstrom": 1.382}
{"bond": "C7:C8", "length_angstrom": 1.355}
{"bond": "C8:O9", "length_angstrom": 1.343}
{"bond": "O9:N10", "length_angstrom": 1.399}
{"bond": "N10:N11", "length_angstrom": 1.263}
{"bond": "N3-C12", "length_angstrom": 1.465}
{"bond": "C12-C13", "length_angstrom": 1.523}
{"bond": "C13-N14", "length_angstrom": 1.453}
{"bond": "N14-C15", "length_angstrom": 1.456}
{"bond": "C15-C16", "length_angstrom": 1.516}
{"bond": "C16-F17", "length_angstrom": 1.378}
{"bond": "C16-C18", "length_angstrom": 1.525}
{"bond": "C18-F19", "length_angstrom": 1.394}
{"bond": "C18-O20", "length_angstrom": 1.367}
{"bond": "O20-C21", "length_angstrom": 1.427}
{"bond": "N11:C7", "length_angstrom": 1.370}
{"bond": "C18-C12", "length_angstrom": 1.543}

{"angle": "C1-C2-N3", "value_degrees": 175.0}
{"angle": "C2-N3-C4", "value_degrees": 119.7}
{"angle": "C2-N3-C12", "value_degrees": 123.0}
{"angle": "C4-N3-C12", "value_degrees": 117.2}
{"angle": "N3-C4-O5", "value_degrees": 122.4}
{"angle": "N3-C4-N6", "value_degrees": 114.6}
{"angle": "O5-C4-N6", "value_degrees": 123.0}
{"angle": "C4-N6-C7", "value_degrees": 121.7}
{"angle": "N6-C7-C8", "value_degrees": 133.4}
{"angle": "N6-C7-N11", "value_degrees": 119.1}
{"angle": "C8-C7-N11", "value_degrees": 107.5}
{"angle": "C7-C8-O9", "value_degrees": 107.1}
{"angle": "C8-O9-N10", "value_degrees": 107.2}
{"angle": "O9-N10-N11", "value_degrees": 108.4}